**Electron affinities of radicals (computed, isolated molecules, 298.15 K, ±0.6 kcal/mol)**

| radical | anion | electron affinity (kcal/mol) |
| --- | --- | --- |
| C=CC(OC(=O)[CH]CCO)c1ccc(Cl)cc1 | C=CC(OC(=O)[CH-]CCO)c1ccc(Cl)cc1 | 52.3 |
| C=CC(OC(=O)CCC[O])c1ccc(Cl)cc1 | C=CC(OC(=O)CCC[O-])c1ccc(Cl)cc1 | 57.3 |
| O=C1[CH]CC([N+](=O)[O-])O1 | O=C1[CH-]CC([N+](=O)[O-])O1 | 56.3 |
| [C]#CCC(C=O)COC | [C-]#CCC(C=O)COC | 75.3 |
| C#CC[C](C=O)COC | C#CC[C-](C=O)COC | 51.9 |
| CC(C[CH]C=O)c1ccccc1 | CC(C[CH-]C=O)c1ccccc1 | 44.8 |
| COC(=O)C1=C[N]c2cc(CN)ccc21 | COC(=O)c1c[n-]c2cc(CN)ccc12 | 71.3 |
| COC(=O)c1c[nH]c2cc(C[NH])ccc12 | COC(=O)c1c[nH]c2cc(C[NH-])ccc12 | 26.9 |